Computed electron affinities of radicals (isolated molecules, 298.15 K, machine-learned potential, ±2 kJ/mol)

radical: anion, electron affinity (kJ/mol)
- Nc1c(S)c(NCC2CCN[N]2)cc2c1OCCCC2: Nc1c(S)c(NCC2CCN[N-]2)cc2c1OCCCC2, 40.1
- [NH]c1c(S)c[nH]c1O: [NH-]c1c(S)c[nH]c1O, 88.9
- Nc1c(S)c[nH]c1[O]: Nc1c(S)c[nH]c1[O-], 122.4
- [NH]c1[nH]ccc1S: [NH-]c1[nH]ccc1S, 131.2
- [NH]c1c[nH]c(C=NO)n1: [NH-]c1c[nH]c(C=NO)n1, 156.2
- Nc1[nH]ccc1[S]: Nc1[nH]ccc1[S-], 156.7
- [NH]c1[nH]c(Br)cc1Br: [NH-]c1[nH]c(Br)cc1Br, 158.6
- NC1=C(O)[N]C=C1S: Nc1c(S)c[n-]c1O, 165.3
- [NH]c1c(S)c(NCC2CCNN2)cc2c1OCCCC2: [NH-]c1c(S)c(NCC2CCNN2)cc2c1OCCCC2, 170.8
- [NH]c1c[nH]c(C(Sc2cccnn2)S(N)(=O)=O)n1: [NH-]c1c[nH]c(C(Sc2cccnn2)S(N)(=O)=O)n1, 177.0
- Nc1c([S])c[nH]c1O: Nc1c([S-])c[nH]c1O, 177.8
- NC1=C(S)C=C[N]1: Nc1[n-]ccc1S, 179.7
- Nc1c(S)c([N]CC2CCNN2)cc2c1OCCCC2: Nc1c(S)c([N-]CC2CCNN2)cc2c1OCCCC2, 180.9
- [NH]c1[nH]ncc1Cl: [NH-]c1[nH]ncc1Cl, 183.8
- Nc1c([S])c(NCC2CCNN2)cc2c1OCCCC2: Nc1c([S-])c(NCC2CCNN2)cc2c1OCCCC2, 210.8
- NC1=C(Br)C=C(Br)[N]1: Nc1[n-]c(Br)cc1Br, 212.4
- Nc1c[nH]c(C=N[O])n1: Nc1c[nH]c(C=N[O-])n1, 226.1
- [NH]c1c(CCCc2nnco2)ccc(OCCBr)c1OC(F)(F)F: [NH-]c1c(CCCc2nnco2)ccc(OCCBr)c1OC(F)(F)F, 230.5
- Nc1c[nH]c([C](Sc2cccnn2)S(N)(=O)=O)n1: Nc1c[nH]c([C-](Sc2cccnn2)S(N)(=O)=O)n1, 232.0
- [NH]c1c(Cl)noc1C(Cl)=NO: [NH-]c1c(Cl)noc1C(Cl)=NO, 240.7
- NC1=C(Cl)C=N[N]1: Nc1[n-]ncc1Cl, 246.0
- NC1=C[N]C(C=NO)=N1: Nc1c[n-]c(C=NO)n1, 251.4
- [NH]c1c(F)ncc(OCOC(F)(F)F)c1CCO: [NH-]c1c(F)ncc(OCOC(F)(F)F)c1CCO, 262.2
- NC1=C[N]C(C(Sc2cccnn2)S(N)(=O)=O)=N1: Nc1c[n-]c(C(Sc2cccnn2)S(N)(=O)=O)n1, 269.9
- Nc1c(Cl)noc1C(Cl)=N[O]: Nc1c(Cl)noc1C(Cl)=N[O-], 290.9
- [NH]S(=O)(=O)C(Sc1cccnn1)c1nc(N)c[nH]1: [NH-]S(=O)(=O)C(Sc1cccnn1)c1nc(N)c[nH]1, 366.0
- [NH]S(=O)(=O)c1nnon1: [NH-]S(=O)(=O)c1nnon1, 413.8
- [NH]S(=O)(=O)c1nnnn1C(F)F: [NH-]S(=O)(=O)c1nnnn1C(F)F, 441.1